**Acidities of NC(=O)c1ccncc1C(N)=O, computed (gas phase, 298.15 K, ±0.5 kcal/mol)**

ion formed: atom; deprotonation enthalpy (kcal/mol)
[NH-]C(=O)c1ccncc1C(N)=O: N; 337.1
[NH-]C(=O)c1cnccc1C(N)=O: N; 337.8